# Electron affinities of radicals, computed (isolated molecules, 298.15 K, machine-learned potential, ±1.8 kJ/mol)

radical         anion            electron affinity (kJ/mol)
C=CC(C)(C)C[O]  C=CC(C)(C)C[O-]  197.3